**Computed bonds broken and formed (gas phase, 298.15 K, bond dissociation enthalpies in kJ/mol, ±2 kJ/mol)**

C#CN1CCOC(C(C)=O)C1 + OO → CO + C#CN1CCOC(C(=O)O)C1: ΔH -271.4 kJ/mol
  broken: C-C in C#CN1CCOC(C(C)=O)C1 363.4, O-O in OO 209.5
  formed: C-O in CO 384.1, C-O in C#CN1CCOC(C(=O)O)C1 460.2

C#CN1CCOC(C(N)=O)C1 + F → C#CF + NC(=O)C1CNCCO1: ΔH 106.4 kJ/mol
  broken: C-N in C#CN1CCOC(C(N)=O)C1 478.7, F-H in F 570.3
  formed: C-F in C#CF 542.4, N-H in NC(=O)C1CNCCO1 400.2

C#CN1CCOC(C)C1 + CCl → C#CN1CCOC(CC)C1 + Cl: ΔH -30.8 kJ/mol
  broken: C-H in C#CN1CCOC(C)C1 430.9, C-Cl in CCl 349.7
  formed: C-C in C#CN1CCOC(CC)C1 380.3, H-Cl in Cl 431.1